Distorted molecules, calculated positions (Å), displacements from the relaxed shape (Å), forces (eV/Å, ±0.009) and work on the way back, half of force times distance (eV). Atoms in the order of the SMILES, hydrogens last

# C=C(C)[C@@H]1COC(=O)[C@H]1CC(=O)O

atom,x (Å),y (Å),z (Å),dx (Å),dy (Å),dz (Å),Fx (eV/Å),Fy (eV/Å),Fz (eV/Å),work (eV)
C1,-1.76,-0.06,1.75,0.00,-0.09,-0.03,-6.07,11.86,-7.50,0.42
C2,-0.96,0.67,0.97,-0.03,0.00,0.01,0.20,0.02,-0.36,0.00
C3,-1.42,1.84,0.10,-0.04,0.01,-0.02,1.04,-0.03,1.54,0.04
C4,0.47,0.25,0.88,-0.03,0.04,0.04,-0.22,-1.52,-1.89,0.06
C5,1.51,1.23,1.22,-0.04,-0.03,0.01,1.83,0.50,0.44,0.04
O6,2.74,0.83,0.54,-0.03,0.02,-0.06,-0.08,1.01,1.91,0.05
C7,2.48,0.00,-0.43,-0.01,0.03,0.00,-2.75,-0.38,0.30,-0.01
O8,3.32,-0.50,-1.06,-0.02,0.05,0.03,2.33,-1.53,-2.10,0.09
C9,0.96,-0.20,-0.59,-0.02,-0.02,-0.03,0.01,0.49,0.90,0.02
C10,0.56,-1.63,-1.07,-0.02,-0.08,-0.02,-0.08,3.12,0.89,0.13
C11,-0.80,-1.59,-1.66,-0.01,-0.02,0.00,-2.69,0.26,-1.11,-0.01
O12,-1.41,-0.62,-2.15,-0.05,-0.01,-0.03,1.79,-2.23,1.27,0.05
O13,-1.36,-2.85,-1.65,-0.04,-0.05,0.02,-0.87,1.26,-0.88,0.02
H14,-1.49,-0.73,2.25,-0.06,0.08,-0.12,4.26,-10.45,7.61,1.00
H15,-2.82,0.32,1.86,-0.03,-0.01,-0.02,1.24,-0.88,-0.13,0.01
H16,-1.33,1.58,-0.94,-0.03,-0.02,0.00,0.03,0.01,-0.49,0.00
H17,-0.79,2.72,0.34,0.00,-0.01,0.02,-0.50,-0.53,-0.42,0.00
H18,-2.44,2.08,0.33,-0.01,0.02,0.00,-0.46,0.13,-0.03,0.00
H19,0.61,-0.60,1.52,-0.03,0.05,0.03,0.01,-0.52,0.27,0.01
H20,1.35,2.19,0.82,0.04,-0.05,0.00,-0.72,1.40,-0.32,0.05
H21,1.76,1.34,2.28,0.03,0.01,0.00,-0.20,-0.22,-0.26,0.00
H22,0.64,0.58,-1.29,-0.02,0.01,0.00,-0.07,-0.38,-0.04,0.00
H23,1.21,-1.93,-1.85,-0.07,-0.06,-0.02,0.87,-0.44,-0.65,0.01
H24,0.66,-2.26,-0.21,0.02,0.04,0.05,-0.25,-0.91,0.21,0.02
H25,-2.22,-2.78,-2.15,-0.04,-0.05,-0.04,1.35,-0.03,0.84,0.04

Sum of the work: 2.06 eV. Energy above the relaxed shape: 1.86 eV

# CCC/C=C/O[N+](=O)[O-]

atom,x (Å),y (Å),z (Å),dx (Å),dy (Å),dz (Å),Fx (eV/Å),Fy (eV/Å),Fz (eV/Å),work (eV)
C1,-1.95,0.76,2.35,0.00,0.04,0.04,-0.36,-1.32,-1.71,0.06
C2,-1.10,1.01,1.09,-0.01,0.03,0.01,0.51,-0.10,0.74,0.00
C3,0.04,-0.03,0.93,0.00,0.01,-0.01,-1.24,-0.14,0.85,0.00
C4,0.89,0.26,-0.22,-0.02,0.03,0.02,0.22,-2.76,-2.24,0.07
C5,1.01,-0.65,-1.25,-0.01,-0.03,0.00,0.87,3.59,1.66,0.06
O6,1.83,-0.28,-2.33,-0.02,0.00,-0.01,0.03,-0.32,0.02,0.00
N7,1.93,-1.26,-3.35,0.01,-0.01,0.00,-1.87,-1.40,0.53,0.00
O8,1.24,-2.27,-3.23,-0.03,-0.01,0.01,1.18,1.33,-0.17,0.03
O9,2.63,-0.93,-4.25,-0.03,-0.02,-0.02,0.49,0.19,-0.21,0.01
H10,-1.34,0.76,3.22,0.01,0.01,0.00,0.36,0.15,0.77,0.00
H11,-2.41,-0.25,2.24,0.00,0.01,-0.01,0.29,0.59,0.26,0.00
H12,-2.77,1.46,2.42,-0.03,0.00,0.02,-0.11,0.38,0.19,0.00
H13,-1.69,0.99,0.19,0.01,0.03,0.01,-0.47,-0.03,-0.39,0.00
H14,-0.65,2.00,1.14,0.01,0.01,0.00,0.05,0.08,-0.02,0.00
H15,0.60,-0.04,1.87,-0.04,-0.02,0.02,0.35,0.11,0.08,0.01
H16,-0.38,-1.04,0.86,0.01,0.00,0.00,-0.03,0.20,-0.12,0.00
H17,1.45,1.14,-0.25,-0.01,-0.02,0.03,0.59,1.05,-0.13,0.02
H18,0.53,-1.56,-1.34,0.01,0.01,-0.01,-0.85,-1.60,-0.10,0.01

Sum of the work: 0.26 eV. Energy above the relaxed shape: 0.26 eV

# C[Si](C)(C)/C=C\C=C\CCl

atom,x (Å),y (Å),z (Å),dx (Å),dy (Å),dz (Å),Fx (eV/Å),Fy (eV/Å),Fz (eV/Å),work (eV)
C1,2.40,2.21,-1.15,0.00,0.00,0.00,0.02,0.01,-0.02,0.00
Si2,1.07,1.20,-0.32,0.00,0.00,0.00,-0.01,-0.05,-0.01,0.00
C3,-0.51,2.20,-0.27,0.00,0.00,0.00,-0.02,-0.01,-0.01,0.00
C4,1.61,0.77,1.42,0.00,0.00,0.00,0.02,0.02,-0.01,0.00
C5,0.85,-0.36,-1.34,0.00,0.00,0.00,0.02,0.01,-0.03,0.00
C6,0.01,-1.38,-1.12,0.00,0.00,0.00,-0.04,0.04,-0.02,0.00
C7,-0.94,-1.47,-0.02,0.00,0.00,0.00,0.03,-0.04,-0.04,0.00
C8,-1.75,-2.52,0.18,0.00,0.00,0.00,0.73,0.12,0.06,0.00
C9,-2.69,-2.61,1.32,0.00,0.00,0.00,5.09,0.22,2.04,0.00
Cl10,-4.19,-2.69,0.79,0.20,0.01,0.07,-7.03,-0.37,-2.49,0.79
H11,2.12,2.48,-2.17,0.00,0.00,0.00,0.00,-0.01,0.01,0.00
H12,3.34,1.65,-1.21,0.00,0.00,0.00,-0.01,0.00,0.00,0.00
H13,2.60,3.13,-0.61,0.00,0.00,0.00,0.00,0.01,0.00,0.00
H14,-0.85,2.44,-1.27,0.00,0.00,0.00,0.01,0.00,0.00,0.00
H15,-1.32,1.66,0.24,0.00,0.00,0.00,0.01,0.00,-0.01,0.00
H16,-0.35,3.14,0.26,0.00,0.00,0.00,0.00,0.02,0.01,0.00
H17,1.81,1.68,1.99,0.00,0.00,0.00,-0.01,0.00,0.00,0.00
H18,0.86,0.20,1.95,0.00,0.00,0.00,-0.01,-0.01,0.01,0.00
H19,2.53,0.18,1.40,0.00,0.00,0.00,0.00,0.00,0.00,0.00
H20,1.49,-0.45,-2.22,0.00,0.00,0.00,0.00,0.00,0.02,0.00
H21,0.00,-2.23,-1.80,0.00,0.00,0.00,0.00,0.01,0.00,0.00
H22,-0.98,-0.63,0.68,0.00,0.00,0.00,0.02,-0.02,0.01,0.00
H23,-1.73,-3.35,-0.51,0.00,0.00,0.00,-0.05,-0.01,0.00,0.00
H24,-2.63,-1.73,1.96,0.00,0.00,0.00,0.59,0.02,0.21,0.00
H25,-2.54,-3.50,1.91,0.00,0.00,0.00,0.65,0.05,0.24,0.00

Sum of the work: 0.79 eV. Energy above the relaxed shape: 0.67 eV